## Calculated effects of one substituent (isolated molecules, 298.15 K, ±0.6 kcal/mol)

### Bond dissociation enthalpy

substituent	molecule	product	bond dissociation enthalpy (kcal/mol)
ethynyl	C#CC1CCN(c2ccccc2)C(=O)C1	C#CC1C[CH]N(c2ccccc2)C(=O)C1 + [H]	90.8
vinyl	C=CC1CCN(c2ccccc2)C(=O)C1	C=CC1C[CH]N(c2ccccc2)C(=O)C1 + [H]	90.7
tert-butyl	CC(C)(C)C1CCN(c2ccccc2)C(=O)C1	CC(C)(C)C1C[CH]N(c2ccccc2)C(=O)C1 + [H]	91.2
formyl	O=CC1CCN(c2ccccc2)C(=O)C1	O=CC1C[CH]N(c2ccccc2)C(=O)C1 + [H]	90.8
cyclopropyl	O=C1CC(C2CC2)CCN1c1ccccc1	O=C1CC(C2CC2)C[CH]N1c1ccccc1 + [H]	90.8
amino	NC1CCN(c2ccccc2)C(=O)C1	NC1C[CH]N(c2ccccc2)C(=O)C1 + [H]	90.9
hydroxymethyl	O=C1CC(CO)CCN1c1ccccc1	O=C1CC(CO)C[CH]N1c1ccccc1 + [H]	91.1
fluoro	O=C1CC(F)CCN1c1ccccc1	O=C1CC(F)C[CH]N1c1ccccc1 + [H]	91.6
dimethylamino	CN(C)C1CCN(c2ccccc2)C(=O)C1	CN(C)C1C[CH]N(c2ccccc2)C(=O)C1 + [H]	90.9
acetoxy	CC(=O)OC1CCN(c2ccccc2)C(=O)C1	CC(=O)OC1C[CH]N(c2ccccc2)C(=O)C1 + [H]	91.5
mercapto	O=C1CC(S)CCN1c1ccccc1	O=C1CC(S)C[CH]N1c1ccccc1 + [H]	90.9
carbamoyl	NC(=O)C1CCN(c2ccccc2)C(=O)C1	NC(=O)C1C[CH]N(c2ccccc2)C(=O)C1 + [H]	90.7

### Deprotonation enthalpy

substituent	molecule	product	deprotonation enthalpy (kcal/mol)
acetyl	CC(=O)COC(=O)CC#N	CC(=O)COC(=O)[CH-]C#N	332.3
hydroxymethyl	N#CCC(=O)OCCO	N#C[CH-]C(=O)OCCO	332.3
methoxy	COCOC(=O)CC#N	COCOC(=O)[CH-]C#N	335.7
carbamoyl	N#CCC(=O)OCC(N)=O	N#C[CH-]C(=O)OCC(N)=O	329.6
vinyl	C=CCOC(=O)CC#N	C=CCOC(=O)[CH-]C#N	338.4
benzyl	N#CCC(=O)OCCc1ccccc1	N#C[CH-]C(=O)OCCc1ccccc1	337.9
carboxy	N#CCC(=O)OCC(=O)O	N#C[CH-]C(=O)OCC(=O)O	328.1
mercapto	N#CCC(=O)OCS	N#C[CH-]C(=O)OCS	333.7
isopropyl	CC(C)COC(=O)CC#N	CC(C)COC(=O)[CH-]C#N	339.8
amino	N#CCC(=O)OCN	N#C[CH-]C(=O)OCN	339.2
dimethylamino	CN(C)COC(=O)CC#N	CN(C)COC(=O)[CH-]C#N	339.5
bromo	N#CCC(=O)OCBr	N#C[CH-]C(=O)OCBr	329.4

### Proton affinity

substituent	molecule	product	proton affinity (kcal/mol)
4-fluorophenyl	Fc1ccc(-c2cc(C(F)F)no2)cc1	Fc1ccc(-c2cc(C(F)F)[nH+]o2)cc1	203.1
isopropenyl	C=C(C)c1cc(C(F)F)no1	C=C(C)c1cc(C(F)F)[nH+]o1	202.4
dimethylphosphino	CP(C)c1cc(C(F)F)no1	CP(C)c1cc(C(F)F)[nH+]o1	203.5
methyl	Cc1cc(C(F)F)no1	Cc1cc(C(F)F)[nH+]o1	201.0
H	FC(F)c1ccon1	FC(F)c1cco[nH+]1	195.0
acetoxy	CC(=O)Oc1cc(C(F)F)no1	CC(=O)Oc1cc(C(F)F)[nH+]o1	201.6